# Isomers, computed (gas phase, 298.15 K)

## C8H15NO3 (±0.02 eV)

isomer: ΔH relative to the lowest isomer listed (eV)
O=C(O)[C@H]1CCCCNC[C@@H]1O: 0.000
COC(=O)[C@H]1CCC[C@@H](NO)C1: 1.262

## C11H25N4OPS (±0.012 eV)

CS[C@]1(N)C[C@H](NN)C[C@H](P(C)C)[C@@H]1NC(C)=O: 0.000
CS[C@]1(N)C[C@@H](NN)C[C@H](P(C)C)[C@@H]1NC(C)=O: 0.058
CS[C@]1(N)C[C@H](NN)C[C@@H](P(C)C)[C@H]1NC(C)=O: 0.123

## C5H11NSi (±0.007 eV)

C=CC/C=N/C[SiH3]: 0.000
C=CC/C=N\C[SiH3]: 0.115

## C16H22N2 (±0.012 eV)

C(=C\C1NCCCN1)/c1ccc2c(c1)CCCC2: 0.000
C(=C/C1NCCCN1)/c1ccc2c(c1)CCCC2: 0.146

## C4H6BNO4 (±0.009 eV)

O=C(O)/C=C/C=N/B(O)O: 0.000
O=C(O)/C=C/C=N\B(O)O: 0.043
O=C(O)/C=C\C=N\B(O)O: 0.082
O=C(O)/C=C\C=N/B(O)O: 0.142

## C11H19NO (±0.02 eV)

CC(=O)N[C@H]1CCCC[C@@H]2CC[C@@H]21: 0.000
C1C[C@H]2COCC[C@]23CCN[C@@H]3C1: 0.185
C1CO[C@H]2CC[C@@H]3CCNC[C@@]32C1: 0.257
CO[C@]1(C(C)C)CCCC[C@H]1C#N: 0.319

## C13H16O2 (±0.011 eV)

CC(C)/C=C/[C@H](C=O)Oc1ccccc1: 0.000
CC(C)/C=C\[C@H](C=O)Oc1ccccc1: 0.048

## C12H21N3O (±0.011 eV)

N[C@H](O[C@@H]1CCCCNCC1)c1ccc[nH]1: 0.000
N[C@H](O[C@H]1CCCCNCC1)c1ccc[nH]1: 0.002